Computed positions (Å), a relaxed molecule. Atoms in no particular order

atom x y z
C1 -3.670 0.105 -0.165
H2 -4.484 0.681 -0.579
H3 1.812 1.790 -0.305
H4 -0.493 0.763 1.432
H5 -2.565 0.087 -1.937
C6 1.068 -1.028 -0.058
H7 -3.750 -0.195 0.872
C8 -2.613 -0.232 -0.900
C9 -0.067 1.013 0.456
C10 -1.445 -1.018 -0.395
H11 -0.618 1.866 0.067
C12 1.437 1.283 0.584
H13 3.827 -1.281 0.033
O14 1.236 -2.206 -0.251
H15 -1.310 -1.925 -0.988
O16 4.068 0.669 -0.402
H17 1.686 1.903 1.442
C18 3.437 -0.252 0.053
H19 -1.627 -1.331 0.636
C20 2.063 -0.105 0.659
C21 -0.153 -0.212 -0.453
H22 0.034 0.105 -1.488
H23 2.124 -0.481 1.686

Bonds of each atom but hydrogen, with their lengths:
C1: H2 1.080, H7 1.082, C8 1.331
C6: O14 1.205, C20 1.535, C21 1.521
C8: C1 1.331, H5 1.086, C10 1.496
C9: H4 1.094, H11 1.087, C12 1.533, C21 1.528
C10: C8 1.496, H15 1.092, H19 1.093, C21 1.524
C12: H3 1.090, C9 1.533, H17 1.087, C20 1.524
O14: C6 1.205
O16: C18 1.206
C18: H13 1.101, O16 1.206, C20 1.509
C20: C6 1.535, C12 1.524, C18 1.509, H23 1.095
C21: C6 1.521, C9 1.528, C10 1.524, H22 1.098

Double bonds: C1=C8, C6=O14, O16=C18

SMILES: C=CC[C@H]1CC[C@H](C=O)C1=O

Atoms in the order of the SMILES: C1, C8, C10, C21, C9, C12, C20, C18, O16, C6, O14